**Computed geometry (isolated molecules, Å, at the energy minimum)**

**C1C[C@@H]2COCN[C@@]23CCCS[C@H]3C1, C11H19NOS**

Rotational constants (GHz): 0.913, 0.622, 0.433

33
C11H19NOS
C 1.196 2.428 0.953
C 1.945 1.257 0.301
C 1.269 -0.072 0.620
C 2.124 -1.260 0.188
O 2.193 -1.381 -1.221
C 0.886 -1.578 -1.735
N -0.010 -0.486 -1.475
C -0.134 -0.144 -0.046
C -0.992 -1.195 0.664
C -2.284 -1.540 -0.078
C -2.950 -0.322 -0.720
S -2.630 1.182 0.223
C -0.822 1.250 0.033
C -0.277 2.084 1.185
H 1.658 2.688 1.907
H 1.269 3.313 0.319
H 1.982 1.381 -0.783
H 2.984 1.235 0.634
H 1.142 -0.150 1.706
H 3.146 -1.135 0.542
H 1.732 -2.193 0.610
H 0.996 -1.705 -2.808
H 0.466 -2.493 -1.302
H 0.318 0.326 -1.983
H -1.232 -0.794 1.651
H -0.418 -2.107 0.833
H -2.972 -2.006 0.629
H -2.079 -2.271 -0.862
H -4.033 -0.429 -0.755
H -2.586 -0.175 -1.734
H -0.615 1.780 -0.903
H -0.870 2.992 1.296
H -0.404 1.519 2.112

**C1C[C@@H]2COCN[C@]23CCCS[C@@H]3C1, C11H19NOS**

Rotational constants (GHz): 0.901, 0.596, 0.450

33
C11H19NOS
C 0.667 2.451 -0.850
C 0.665 1.226 -1.759
C 1.140 0.019 -0.966
C 1.367 -1.231 -1.802
O 1.948 -2.255 -1.013
C 1.112 -2.562 0.096
N 0.813 -1.456 0.961
C 0.248 -0.297 0.257
C -1.205 -0.626 -0.128
C -2.083 -0.963 1.075
C -2.221 0.209 2.033
S -0.630 0.726 2.719
C 0.289 0.941 1.170
C -0.135 2.214 0.429
H 1.702 2.682 -0.582
H 0.274 3.324 -1.372
H -0.334 1.055 -2.168
H 1.328 1.391 -2.612
H 2.123 0.272 -0.549
H 2.067 -1.024 -2.610
H 0.430 -1.585 -2.251
H 0.173 -2.982 -0.279
H 1.639 -3.324 0.663
H 1.645 -1.178 1.467
H -1.640 0.218 -0.663
H -1.222 -1.462 -0.827
H -1.661 -1.814 1.607
H -3.077 -1.244 0.719
H -2.828 -0.059 2.897
H -2.704 1.057 1.543
H 1.326 1.066 1.501
H -1.198 2.157 0.188
H -0.020 3.057 1.109

**C1C[C@@H]2COCN[C@@H]2C1, C7H13NO**

Rotational constants (GHz): 2.925, 1.544, 1.256

22
C7H13NO
C 1.061 1.816 -0.119
C 0.060 1.320 0.949
C -0.898 0.368 0.217
C -1.464 -0.751 1.074
O -0.461 -1.679 1.456
C 0.177 -2.197 0.318
N 0.879 -1.143 -0.381
C -0.054 -0.170 -0.942
C 0.700 1.062 -1.414
H 1.002 2.893 -0.265
H 2.080 1.585 0.183
H 0.581 0.771 1.730
H -0.484 2.138 1.420
H -1.734 0.932 -0.207
H -2.251 -1.281 0.522
H -1.891 -0.366 1.998
H -0.587 -2.682 -0.318
H 0.889 -2.944 0.660
H 1.472 -1.531 -1.103
H -0.687 -0.609 -1.727
H 0.035 1.663 -2.038
H 1.574 0.807 -2.014

**C1C[C@@H]2COCN[C@H]2C1, C7H13NO**

Rotational constants (GHz): 3.189, 1.408, 1.048

22
C7H13NO
C -0.026 1.181 1.952
C 0.173 1.750 0.519
C 0.548 0.525 -0.305
C 0.338 0.527 -1.801
O 0.605 -0.777 -2.309
C -0.206 -1.751 -1.705
N 0.043 -1.833 -0.271
C -0.315 -0.558 0.322
C -0.062 -0.361 1.805
H 0.783 1.488 2.612
H -0.950 1.554 2.389
H 0.928 2.532 0.483
H -0.760 2.178 0.146
H 1.589 0.251 -0.111
H -0.697 0.812 -2.036
H 1.012 1.200 -2.326
H -1.262 -1.503 -1.915
H 0.044 -2.700 -2.170
H -0.505 -2.591 0.119
H -1.369 -0.301 0.107
H -0.817 -0.824 2.439
H 0.905 -0.801 2.055

**C1C[C@@H]2COCO[C@H]2O1, C6H10O3**

Rotational constants (GHz): 3.329, 1.496, 1.103

19
C6H10O3
C -1.520 -1.632 0.575
C -0.542 -0.820 1.449
C 0.404 -0.314 0.378
C 1.307 0.889 0.523
O 1.878 1.130 -0.764
C 0.906 1.322 -1.758
O 0.048 0.213 -1.932
C -0.596 0.011 -0.707
O -1.473 -1.070 -0.753
H -2.545 -1.586 0.937
H -1.215 -2.675 0.504
H -0.070 -1.436 2.211
H -1.056 0.007 1.941
H 1.005 -1.143 -0.003
H 2.140 0.733 1.203
H 0.739 1.768 0.853
H 1.434 1.462 -2.693
H 0.301 2.204 -1.510
H -1.145 0.937 -0.454